**Bonds broken and formed (computed, isolated molecules, 298.15 K, bond dissociation enthalpies in kJ/mol, machine-learned potential, ±3 kJ/mol)**

O=CCC(=O)NCc1ccccc1 + BrBr → O=CCC(=O)NCBr + Brc1ccccc1
Broken: C-C in O=CCC(=O)NCc1ccccc1 400.4, Br-Br in BrBr 192.5
Formed: C-Br in O=CCC(=O)NCBr 267.1, C-Br in Brc1ccccc1 343.3
ΔH = 592.9 - 610.4 = -17.5 kJ/mol